## Bond strengths of CC(=O)NC1CCN(Cl)C1, calculated (isolated molecules, 298.15 K, some bonds left out, ±0.5 kcal/mol)

bond	radicals formed	bond dissociation enthalpy (kcal/mol)
Cl-N	CC(=O)NC1CC[N]C1 + chlorine atom ([Cl])	55.6
C-C	methyl radical ([CH3]) + O=[C]NC1CCN(Cl)C1	88.4
C-H	CC(=O)N[C]1CCN(Cl)C1 + hydrogen atom ([H])	94.1
C-N	CC([NH])=O + ClN1C[CH]CC1	94.3
C-N	acetyl radical (C[C]=O) + [NH]C1CCN(Cl)C1	96.6
C-H	[CH2]C(=O)NC1CCN(Cl)C1 + hydrogen atom ([H])	98.4
C-H	CC(=O)NC1[CH]CN(Cl)C1 + hydrogen atom ([H])	98.6
N-H	CC(=O)[N]C1CCN(Cl)C1 + hydrogen atom ([H])	106.8